Computed positions (Å) and forces (eV/Å, ±0.009), a distorted molecule. Atoms in the order of the SMILES, hydrogens last

O/C=C\[C@@H]1C[C@@H]1[C@@H]1CO1:

Energy above the relaxed shape: 0.33 eV

19
positions, forces
O 0.20 -3.22 -0.15 -0.08 0.01 -0.04
C 0.98 -2.36 0.54 0.01 0.05 0.03
C 0.63 -1.14 0.95 0.15 0.13 0.25
C -0.71 -0.54 0.69 0.96 -0.21 0.84
C -1.17 -0.50 -0.71 -5.69 -0.84 -0.53
C -0.83 0.76 -0.06 0.84 1.05 0.23
C 0.39 1.44 -0.56 0.15 0.24 0.26
C 0.75 2.78 -0.13 0.04 -0.02 -0.04
O 0.17 2.57 -1.42 -0.04 -0.04 0.00
H -0.65 -2.79 -0.31 0.03 -0.05 0.01
H 1.96 -2.78 0.74 0.01 0.00 0.00
H 1.35 -0.57 1.52 0.05 -0.03 0.02
H -1.44 -0.67 1.47 -0.09 -0.10 -0.14
H -0.65 -0.88 -1.52 1.23 -0.42 -0.99
H -2.34 -0.67 -0.85 2.50 0.32 0.23
H -1.61 1.44 0.27 -0.06 -0.10 -0.16
H 1.18 0.78 -0.90 0.00 0.00 0.00
H 1.79 3.09 -0.14 0.01 0.02 0.00
H 0.11 3.30 0.58 -0.02 0.01 0.02

Bond to hydrogen, length, relaxed length, force on H away from its neighbour:
O1–H10 0.97 0.97 -0.05
C2–H11 1.08 1.08 0.01
C3–H12 1.08 1.08 0.03
C4–H13 1.08 1.08 -0.03
C5–H14 1.03 1.08 1.55
C5–H15 1.19 1.08 -2.53
C6–H16 1.09 1.09 -0.07
C7–H17 1.08 1.08 0.00
C8–H18 1.09 1.09 0.02
C8–H19 1.09 1.09 0.03